Reaction enthalpies from bond strengths (computed, gas phase, 298.15 K, bond dissociation enthalpies in kcal/mol, ±0.5 kcal/mol)

C=CCC(O)C(=O)CO + ClCl (chlorine) → Cl (hydrogen chloride) + C=CCC(O)C(=O)C(O)Cl: ΔH -30.9 kcal/mol
  broken: H-C in C=CCC(O)C(=O)CO 80.4, Cl-Cl in ClCl (chlorine) 57.8
  formed: H-Cl in Cl (hydrogen chloride) 103.0, C-Cl in C=CCC(O)C(=O)C(O)Cl 66.1